Bond lengths and angles (computed, isolated molecules, atoms numbered as in the SMILES, hydrogens last)

CC(C)[C@H]1CCN(C(C)(C)C)C(=O)C1

{"bond": "C1-C2", "length_angstrom": 1.526}
{"bond": "C2-C3", "length_angstrom": 1.526}
{"bond": "C2-C4", "length_angstrom": 1.533}
{"bond": "C4-C5", "length_angstrom": 1.517}
{"bond": "C5-C6", "length_angstrom": 1.515}
{"bond": "C6-N7", "length_angstrom": 1.465}
{"bond": "N7-C8", "length_angstrom": 1.496}
{"bond": "C8-C9", "length_angstrom": 1.529}
{"bond": "C8-C10", "length_angstrom": 1.530}
{"bond": "C8-C11", "length_angstrom": 1.528}
{"bond": "N7-C12", "length_angstrom": 1.369}
{"bond": "C12=O13", "length_angstrom": 1.224}
{"bond": "C12-C14", "length_angstrom": 1.520}
{"bond": "C14-C4", "length_angstrom": 1.521}

{"angle": "C1-C2-C3", "value_degrees": 109.3}
{"angle": "C1-C2-C4", "value_degrees": 111.7}
{"angle": "C3-C2-C4", "value_degrees": 111.8}
{"angle": "C2-C4-C5", "value_degrees": 113.2}
{"angle": "C2-C4-C14", "value_degrees": 112.3}
{"angle": "C5-C4-C14", "value_degrees": 106.2}
{"angle": "C4-C5-C6", "value_degrees": 111.2}
{"angle": "C5-C6-N7", "value_degrees": 113.8}
{"angle": "C6-N7-C8", "value_degrees": 117.9}
{"angle": "C6-N7-C12", "value_degrees": 120.5}
{"angle": "C8-N7-C12", "value_degrees": 118.4}
{"angle": "N7-C8-C9", "value_degrees": 109.8}
{"angle": "N7-C8-C10", "value_degrees": 110.1}
{"angle": "N7-C8-C11", "value_degrees": 110.6}

O=C(c1cccc2ncncc12)[C@H]1NC[C@H]2CCCN[C@H]2O1

{"bond": "O1=C2", "length_angstrom": 1.212}
{"bond": "C2-C3", "length_angstrom": 1.489}
{"bond": "C3:C4", "length_angstrom": 1.378}
{"bond": "C4:C5", "length_angstrom": 1.412}
{"bond": "C5:C6", "length_angstrom": 1.368}
{"bond": "C6:C7", "length_angstrom": 1.416}
{"bond": "C7:N8", "length_angstrom": 1.362}
{"bond": "N8:C9", "length_angstrom": 1.309}
{"bond": "C9:N10", "length_angstrom": 1.357}
{"bond": "N10:C11", "length_angstrom": 1.314}
{"bond": "C11:C12", "length_angstrom": 1.420}
{"bond": "C2-C13", "length_angstrom": 1.535}
{"bond": "C13-N14", "length_angstrom": 1.413}
{"bond": "N14-C15", "length_angstrom": 1.462}
{"bond": "C15-C16", "length_angstrom": 1.542}
{"bond": "C16-C17", "length_angstrom": 1.530}
{"bond": "C17-C18", "length_angstrom": 1.527}
{"bond": "C18-C19", "length_angstrom": 1.520}
{"bond": "C19-N20", "length_angstrom": 1.462}
{"bond": "N20-C21", "length_angstrom": 1.456}
{"bond": "C21-O22", "length_angstrom": 1.412}
{"bond": "C12:C3", "length_angstrom": 1.430}
{"bond": "O22-C13", "length_angstrom": 1.453}
{"bond": "C12:C7", "length_angstrom": 1.412}
{"bond": "C21-C16", "length_angstrom": 1.523}

{"angle": "O1-C2-C3", "value_degrees": 122.9}
{"angle": "O1-C2-C13", "value_degrees": 119.2}
{"angle": "C3-C2-C13", "value_degrees": 117.9}
{"angle": "C2-C3-C4", "value_degrees": 118.9}
{"angle": "C2-C3-C12", "value_degrees": 121.9}
{"angle": "C4-C3-C12", "value_degrees": 119.2}
{"angle": "C3-C4-C5", "value_degrees": 121.2}
{"angle": "C4-C5-C6", "value_degrees": 120.5}
{"angle": "C5-C6-C7", "value_degrees": 119.8}
{"angle": "C6-C7-N8", "value_degrees": 118.1}
{"angle": "C6-C7-C12", "value_degrees": 120.2}
{"angle": "N8-C7-C12", "value_degrees": 121.8}
{"angle": "C7-N8-C9", "value_degrees": 116.2}
{"angle": "N8-C9-N10", "value_degrees": 127.5}

O=C(CC1CCCC1)[C@H]1CCNC1

{"bond": "O1=C2", "length_angstrom": 1.212}
{"bond": "C2-C3", "length_angstrom": 1.514}
{"bond": "C3-C4", "length_angstrom": 1.515}
{"bond": "C4-C5", "length_angstrom": 1.533}
{"bond": "C5-C6", "length_angstrom": 1.545}
{"bond": "C6-C7", "length_angstrom": 1.544}
{"bond": "C7-C8", "length_angstrom": 1.527}
{"bond": "C2-C9", "length_angstrom": 1.515}
{"bond": "C9-C10", "length_angstrom": 1.538}
{"bond": "C10-C11", "length_angstrom": 1.526}
{"bond": "C11-N12", "length_angstrom": 1.462}
{"bond": "N12-C13", "length_angstrom": 1.458}
{"bond": "C8-C4", "length_angstrom": 1.527}
{"bond": "C13-C9", "length_angstrom": 1.549}

{"angle": "O1-C2-C3", "value_degrees": 121.9}
{"angle": "O1-C2-C9", "value_degrees": 122.6}
{"angle": "C3-C2-C9", "value_degrees": 115.6}
{"angle": "C2-C3-C4", "value_degrees": 114.4}
{"angle": "C3-C4-C5", "value_degrees": 113.3}
{"angle": "C3-C4-C8", "value_degrees": 114.6}
{"angle": "C5-C4-C8", "value_degrees": 102.7}
{"angle": "C4-C5-C6", "value_degrees": 105.6}
{"angle": "C5-C6-C7", "value_degrees": 105.7}
{"angle": "C6-C7-C8", "value_degrees": 104.7}
{"angle": "C7-C8-C4", "value_degrees": 102.9}
{"angle": "C2-C9-C10", "value_degrees": 114.4}
{"angle": "C2-C9-C13", "value_degrees": 109.4}
{"angle": "C10-C9-C13", "value_degrees": 104.5}

NCC(O)CN

{"bond": "N1-C2", "length_angstrom": 1.459}
{"bond": "C2-C3", "length_angstrom": 1.515}
{"bond": "C3-O4", "length_angstrom": 1.417}
{"bond": "C3-C5", "length_angstrom": 1.520}
{"bond": "C5-N6", "length_angstrom": 1.465}

{"angle": "N1-C2-C3", "value_degrees": 110.1}
{"angle": "C2-C3-O4", "value_degrees": 107.7}
{"angle": "C2-C3-C5", "value_degrees": 113.1}
{"angle": "O4-C3-C5", "value_degrees": 109.6}
{"angle": "C3-C5-N6", "value_degrees": 108.3}

CN(C)[C@](O)(C#N)C[S@](C)=O

{"bond": "C1-N2", "length_angstrom": 1.459}
{"bond": "N2-C3", "length_angstrom": 1.464}
{"bond": "N2-C4", "length_angstrom": 1.458}
{"bond": "C4-O5", "length_angstrom": 1.390}
{"bond": "C4-C6", "length_angstrom": 1.501}
{"bond": "C6#N7", "length_angstrom": 1.157}
{"bond": "C4-C8", "length_angstrom": 1.542}
{"bond": "C8-S9", "length_angstrom": 1.817}
{"bond": "S9-C10", "length_angstrom": 1.791}
{"bond": "S9=O11", "length_angstrom": 1.494}

{"angle": "C1-N2-C3", "value_degrees": 109.1}
{"angle": "C1-N2-C4", "value_degrees": 113.6}
{"angle": "C3-N2-C4", "value_degrees": 111.5}
{"angle": "N2-C4-O5", "value_degrees": 111.1}
{"angle": "N2-C4-C6", "value_degrees": 110.2}
{"angle": "N2-C4-C8", "value_degrees": 112.4}
{"angle": "O5-C4-C6", "value_degrees": 106.1}
{"angle": "O5-C4-C8", "value_degrees": 110.2}
{"angle": "C6-C4-C8", "value_degrees": 106.5}
{"angle": "C4-C6-N7", "value_degrees": 174.1}
{"angle": "C4-C8-S9", "value_degrees": 115.6}
{"angle": "C8-S9-C10", "value_degrees": 100.7}
{"angle": "C8-S9-O11", "value_degrees": 107.1}
{"angle": "C10-S9-O11", "value_degrees": 106.2}